# Calculated geometry (isolated molecules, Å, at the energy minimum)

## C=CC[P@](C)[C@H]1C[C@H](F)[C@@H](F)CO1, C9H15F2OP

Rotational constants (GHz): 0.938, 0.528, 0.431

28
C9H15F2OP
H 0.8180 -1.5368 -3.2136
C -2.3766 -0.3266 1.1968
H 3.2496 1.1730 0.8326
C 1.7964 1.2102 -0.8244
H 0.4065 -0.2044 1.5996
C -1.3772 -1.3554 1.6976
C 1.5700 2.2673 1.4283
P 1.6160 -0.6102 -1.1174
H 1.9614 -0.2239 -3.4831
F -1.8391 -2.5967 1.2570
C 1.1111 -0.5417 -2.8810
C -0.0552 -0.9207 -0.3760
H 0.5850 2.6429 1.1826
C 0.0038 -1.1050 1.1363
O -0.9565 0.1301 -0.7147
H 0.8540 1.7105 -1.0478
H 2.5382 1.5331 -1.5608
H -2.6507 -1.0614 -0.7815
C -2.2782 -0.1497 -0.3001
H -1.3741 -1.3752 2.7866
H -3.3888 -0.6184 1.4792
C 2.2724 1.5508 0.5508
H 0.2818 0.1482 -3.0322
H 1.9593 2.4875 2.4119
H 0.6551 -1.9410 1.3910
F -2.0815 0.8744 1.8279
H -0.4107 -1.8553 -0.8340
H -2.8899 0.6943 -0.6116

## C=CC[P@](C)[C@H]1C[C@@H](F)[C@H](F)CO1, C9H15F2OP

Rotational constants (GHz): 1.398, 0.331, 0.315

28
C9H15F2OP
H 0.8692 -3.3157 0.0521
H -0.8227 -3.1001 -0.3971
F -2.1796 3.3940 0.8128
C -1.0238 -0.0536 0.0852
H 3.6787 -2.0400 -0.1720
H -2.1680 0.6416 -2.1462
F -2.3020 3.2029 -2.0231
C -2.0955 2.2009 0.1122
H -0.6865 1.2926 -2.8744
H 0.4376 -2.1524 -1.2224
H -0.3280 1.6702 1.1737
C -1.2055 1.1223 -1.9345
H -0.5274 3.0014 -1.1013
C 0.1293 -2.5856 -0.2720
C 3.5942 -2.0958 0.9056
C 1.6451 -0.5308 0.8989
C -1.2790 1.2038 0.9096
H 2.6004 -1.4864 2.6400
H 1.8923 -0.3601 -0.1491
O -0.3885 0.2838 -1.1441
H -3.1171 1.8450 -0.0419
H -1.9865 -0.5390 -0.1375
P -0.0335 -1.3051 1.0285
C -1.4571 2.4455 -1.2291
C 2.6623 -1.4035 1.5605
H -1.8019 0.9554 1.8325
H 1.5971 0.4365 1.4036
H 4.2963 -2.7278 1.4294

## C=CC[P@](C)[C@H]1CC[C@H]1[N+](=O)[O-], C8H14NO2P

Rotational constants (GHz): 1.080, 0.719, 0.538

26
C8H14NO2P
C 0.3533 0.7818 -0.4134
P 0.4182 -1.0636 -0.5756
H -0.2542 2.5254 -2.9330
C -0.1381 -1.2154 3.1187
C 1.1914 1.4381 -1.5503
C -0.7828 -1.6188 0.7355
C 1.9988 -1.2816 0.3311
O -2.8385 0.8640 -0.0115
N -2.1616 0.7389 -1.0251
H -1.0816 2.4303 -0.5592
C -0.8692 1.4847 -1.0487
H 1.6125 2.3908 -1.2356
C -0.1113 1.6111 -2.3648
H -0.1499 -0.5999 4.0067
H 1.9722 0.8288 -2.0001
C -0.7693 -0.8378 2.0058
O -2.4439 0.0237 -1.9720
H -0.3022 0.7432 -2.9902
H -1.7758 -1.6108 0.2836
H 2.8009 -0.8022 -0.2294
H 0.5788 1.0877 0.6074
H 0.3935 -2.1572 3.1721
H -0.5239 -2.6639 0.9206
H -1.3030 0.1061 1.9934
H 1.9573 -0.8588 1.3357
H 2.2285 -2.3445 0.3983

## C=CC[P@](C)[C@H]1CC[C@H]2C[C@H]([C@H](Br)Oc3c[nH]cc3C(N)=O)C[C@H]21, C18H26BrN2O2P

Rotational constants (GHz): 0.236, 0.141, 0.107

50
C18H26BrN2O2P
H -3.4142 1.6019 2.2458
H -0.5081 3.2804 4.5172
H -1.0179 2.4547 -0.6168
H -1.2027 1.6499 4.4131
H 4.3669 -2.2779 -3.5049
H 3.2305 -0.0058 0.3834
C -0.5061 1.5073 -0.7980
C -2.1759 -0.2362 -0.3359
H 1.6387 2.1370 3.5236
O 0.3490 -1.0373 -1.9707
N 3.5542 -2.2162 -2.9226
H 0.9757 0.6210 -2.9746
H -3.1027 1.0160 -1.8393
H -1.1451 1.7510 -2.8672
H -0.2772 -2.3603 -0.3977
H -0.1564 -3.3976 0.9926
C -2.3108 0.2656 -1.7865
C -0.9878 0.9501 -2.1446
H 2.5357 2.1847 1.1653
C 2.4752 -1.3991 -3.1773
H -3.5441 -0.6314 1.3065
H -4.2667 0.3385 0.0297
O 2.2186 -4.0061 0.6090
H -2.1068 3.0561 3.8151
H -2.5730 -0.5264 -2.4867
H 0.5648 1.7149 -0.7768
C 0.0660 0.0594 -2.7664
H -2.9146 2.2894 0.7029
C 3.3437 -2.9466 -1.8015
C 1.5588 -3.2409 -0.0754
H -2.0582 -1.3199 -0.3343
C -2.8474 1.4010 1.3374
P -0.3523 2.4503 2.2423
C 2.1070 -2.6151 -1.2926
C -0.9173 0.4682 0.2564
H 0.8875 0.5675 3.2197
Br -0.5294 -0.5290 -4.5704
C 2.1389 1.2918 1.6378
C 2.5279 0.0944 1.1991
H -0.0997 -0.2308 0.4062
C 1.5686 -1.6310 -2.1721
C -1.3782 1.0559 1.6006
H 4.0595 -3.6516 -1.4204
C -3.3451 0.1632 0.5852
C 1.1695 1.5162 2.7542
N 0.2805 -2.9006 0.2383
H 2.4315 -0.7749 -4.0497
H 2.1548 -0.8205 1.6428
C -1.1161 2.6134 3.9068
H -1.3495 0.2553 2.3515

## C=CC[P@](C)[C@@H]1CC[C@H]2C[C@H]([C@H](Br)Oc3c[nH]cc3C(N)=O)C[C@H]21, C18H26BrN2O2P

Rotational constants (GHz): 0.265, 0.112, 0.085

50
C18H26BrN2O2P
C 2.7640 -1.6585 -0.7984
H -0.7891 -1.0847 2.8063
C -3.2966 2.6057 -0.5480
H -1.2705 2.9019 1.7862
H -3.1923 -0.2756 -1.7480
H 2.2478 -1.5996 -2.8238
H -2.7058 3.2282 -1.2273
H 5.1151 -1.5577 0.7955
C 3.0116 -1.2958 1.5067
C -5.2269 3.3490 0.8621
C 4.3841 -1.2999 1.5381
H -1.3676 -2.0750 -0.7478
N 4.7422 -0.9297 2.8151
N 0.1556 -1.1449 2.4723
C -1.5403 -1.2506 -2.7247
O 0.9352 -0.2713 4.4081
H -0.8721 -1.0324 -3.5620
H -3.3116 4.1612 1.0133
C 1.1522 -0.7507 3.3075
C -1.3216 0.7698 -1.3543
H 0.8876 0.3008 -2.7930
H -0.5387 3.1517 0.1849
C -0.7125 -1.6129 -1.4898
H 3.5815 -0.9448 -0.8906
C 0.5354 -2.4625 -1.7559
H -0.0398 1.7888 1.2141
Br 3.6600 -3.4183 -1.0341
C 1.7214 -1.4726 -1.8790
H -4.0556 2.0870 -1.1363
O 2.1795 -1.5702 0.4523
C -0.2099 -0.2415 -1.0118
H 1.7666 0.6620 -1.3163
H 3.6921 -0.4012 4.6014
C 2.5257 -0.9202 2.7930
H -5.8931 2.6453 0.3805
H 0.0122 -0.2479 0.0545
C -3.9470 3.4457 0.5031
C -2.2916 0.0122 -2.2983
H 0.7183 -3.1636 -0.9424
H -0.8985 1.6482 -1.8523
H 5.6870 -0.8652 3.1414
P -2.1825 1.3150 0.1847
H -2.2041 -2.0554 -3.0391
C 1.0995 -0.0631 -1.7861
C 3.6412 -0.7019 3.5712
H 0.4267 -3.0567 -2.6626
H 0.3579 -1.6419 1.6247
H -5.6374 3.9678 1.6463
H -2.6109 0.6243 -3.1406
C -0.8846 2.4015 0.8992

## C=CC[P@](C)[C@@H]1CC[C@@H]2C[C@@H]([C@H](Br)Oc3c[nH]cc3C(N)=O)C[C@H]21, C18H26BrN2O2P

Rotational constants (GHz): 0.437, 0.072, 0.070

50
C18H26BrN2O2P
H 0.7021 4.1521 2.8028
H -4.4226 -2.8433 -0.4703
H 0.3586 -2.0417 -0.2904
N 4.9241 2.6223 0.0978
H -2.5496 -1.2256 -0.6359
H -4.2855 -4.5066 0.1072
H -5.1189 -2.7102 -2.7979
C -0.4276 -1.2733 -0.3146
C 0.9865 0.4240 0.5973
C -0.2017 -1.1817 -2.6714
H -3.5000 -5.2383 -2.1923
H -2.3251 -1.7023 -2.9082
H 4.0365 2.1781 -0.0478
C -3.9839 -4.2896 -1.9860
C 5.0472 3.6975 0.9189
H 1.3632 1.3465 -1.3731
H -1.2948 -3.0852 -2.6389
C -4.6291 -3.6606 -2.9675
H 2.2376 5.9231 3.7071
H 4.5805 5.8278 2.7974
H -3.1694 -2.1187 1.6884
C -1.7181 -1.9181 -0.8139
C 1.7418 4.2291 2.5475
C 3.8327 4.0781 1.6659
H -1.1585 0.2631 1.0033
C 0.9691 1.8234 1.1657
H -0.8751 0.4476 -1.4626
C -0.2911 -0.3957 0.9207
H -0.3129 -0.6268 -3.6014
O 2.2013 2.4064 0.9375
C -3.8632 -3.7756 -0.5890
C 3.7930 5.1459 2.5346
H -2.9650 -3.7979 2.2263
H 2.0618 -0.2616 -1.1790
C -2.4964 -2.9785 1.6816
H 1.8396 -0.0463 1.0934
C -0.0807 -0.3081 -1.4382
Br -0.4717 2.9206 0.3371
C -1.4547 -2.0452 -2.3521
C 2.5282 3.5070 1.6853
H 0.6841 -1.8141 -2.7635
H -0.1847 -0.9384 1.8584
H -4.6825 -4.0779 -3.9625
H 5.7141 2.3831 -0.4713
O 6.0949 4.3103 1.0436
H 0.7165 1.8422 2.2256
C 1.1939 0.3585 -0.9473
P -2.1105 -3.5375 -0.0279
N 2.5447 5.2260 3.0566
H -1.5789 -2.7140 2.2034